**Computed proton affinities (isolated molecules, 298.15 K, machine-learned potential, ±0.5 kcal/mol)**

C=C(OC(F)(F)F)C1CC1:

ion formed: atom | proton affinity (kcal/mol)
C=C([OH+]C(F)(F)F)C1CC1: O | 169.1

C=C(Oc1ccccc1)C1CC1:

C=C([OH+]c1ccccc1)C1CC1: O | 190.4

C=C(SC)C1CC1:

C=C([SH+]C)C1CC1: S | 201.9